## Bond lengths and angles (computed, gas phase, atoms numbered as in the SMILES, hydrogens last)

### C#CN1C[C@@](Cl)(C(C)=O)CCC[C@@H](S(C)(=O)=O)[C@H]1C(=O)OC

{"bond": "C1#C2", "length_angstrom": 1.207}
{"bond": "C2-N3", "length_angstrom": 1.351}
{"bond": "N3-C4", "length_angstrom": 1.465}
{"bond": "C4-C5", "length_angstrom": 1.533}
{"bond": "C5-Cl6", "length_angstrom": 1.813}
{"bond": "C5-C7", "length_angstrom": 1.546}
{"bond": "C7-C8", "length_angstrom": 1.504}
{"bond": "C7=O9", "length_angstrom": 1.208}
{"bond": "C5-C10", "length_angstrom": 1.523}
{"bond": "C10-C11", "length_angstrom": 1.538}
{"bond": "C11-C12", "length_angstrom": 1.528}
{"bond": "C12-C13", "length_angstrom": 1.527}
{"bond": "C13-S14", "length_angstrom": 1.803}
{"bond": "S14-C15", "length_angstrom": 1.768}
{"bond": "S14=O16", "length_angstrom": 1.435}
{"bond": "S14=O17", "length_angstrom": 1.435}
{"bond": "C13-C18", "length_angstrom": 1.540}
{"bond": "C18-C19", "length_angstrom": 1.528}
{"bond": "C19=O20", "length_angstrom": 1.202}
{"bond": "C19-O21", "length_angstrom": 1.329}
{"bond": "O21-C22", "length_angstrom": 1.434}
{"bond": "C18-N3", "length_angstrom": 1.472}
{"bond": "C1-H23", "length_angstrom": 1.061}
{"bond": "C4-H24", "length_angstrom": 1.091}
{"bond": "C4-H25", "length_angstrom": 1.088}
{"bond": "C8-H26", "length_angstrom": 1.091}
{"bond": "C8-H27", "length_angstrom": 1.088}
{"bond": "C8-H28", "length_angstrom": 1.085}
{"bond": "C10-H29", "length_angstrom": 1.093}
{"bond": "C10-H30", "length_angstrom": 1.087}
{"bond": "C11-H31", "length_angstrom": 1.089}
{"bond": "C11-H32", "length_angstrom": 1.085}
{"bond": "C12-H33", "length_angstrom": 1.093}
{"bond": "C12-H34", "length_angstrom": 1.088}
{"bond": "C13-H35", "length_angstrom": 1.092}
{"bond": "C15-H36", "length_angstrom": 1.087}
{"bond": "C15-H37", "length_angstrom": 1.088}
{"bond": "C15-H38", "length_angstrom": 1.085}
{"bond": "C18-H39", "length_angstrom": 1.093}
{"bond": "C22-H40", "length_angstrom": 1.083}
{"bond": "C22-H41", "length_angstrom": 1.087}
{"bond": "C22-H42", "length_angstrom": 1.086}

{"angle": "C1-C2-N3", "value_degrees": 178.9}
{"angle": "C2-N3-C4", "value_degrees": 115.2}
{"angle": "C2-N3-C18", "value_degrees": 112.9}
{"angle": "C4-N3-C18", "value_degrees": 118.3}
{"angle": "N3-C4-C5", "value_degrees": 112.6}
{"angle": "C4-C5-Cl6", "value_degrees": 104.6}
{"angle": "C4-C5-C7", "value_degrees": 112.8}
{"angle": "C4-C5-C10", "value_degrees": 116.2}
{"angle": "Cl6-C5-C7", "value_degrees": 104.2}
{"angle": "Cl6-C5-C10", "value_degrees": 107.3}
{"angle": "C7-C5-C10", "value_degrees": 110.7}
{"angle": "C5-C7-C8", "value_degrees": 118.5}
{"angle": "C5-C7-O9", "value_degrees": 119.5}
{"angle": "C8-C7-O9", "value_degrees": 122.1}

### C#CN1C[C@@](Cl)(C(C)=O)CCC[C@H](S(C)(=O)=O)[C@@H]1C(=O)OC

{"bond": "C1#C2", "length_angstrom": 1.206}
{"bond": "C2-N3", "length_angstrom": 1.353}
{"bond": "N3-C4", "length_angstrom": 1.462}
{"bond": "C4-C5", "length_angstrom": 1.524}
{"bond": "C5-Cl6", "length_angstrom": 1.801}
{"bond": "C5-C7", "length_angstrom": 1.537}
{"bond": "C7-C8", "length_angstrom": 1.503}
{"bond": "C7=O9", "length_angstrom": 1.211}
{"bond": "C5-C10", "length_angstrom": 1.532}
{"bond": "C10-C11", "length_angstrom": 1.535}
{"bond": "C11-C12", "length_angstrom": 1.534}
{"bond": "C12-C13", "length_angstrom": 1.537}
{"bond": "C13-S14", "length_angstrom": 1.806}
{"bond": "S14-C15", "length_angstrom": 1.765}
{"bond": "S14=O16", "length_angstrom": 1.434}
{"bond": "S14=O17", "length_angstrom": 1.435}
{"bond": "C13-C18", "length_angstrom": 1.542}
{"bond": "C18-C19", "length_angstrom": 1.528}
{"bond": "C19=O20", "length_angstrom": 1.204}
{"bond": "C19-O21", "length_angstrom": 1.326}
{"bond": "O21-C22", "length_angstrom": 1.435}
{"bond": "C18-N3", "length_angstrom": 1.466}
{"bond": "C1-H23", "length_angstrom": 1.061}
{"bond": "C4-H24", "length_angstrom": 1.090}
{"bond": "C4-H25", "length_angstrom": 1.086}
{"bond": "C8-H26", "length_angstrom": 1.086}
{"bond": "C8-H27", "length_angstrom": 1.090}
{"bond": "C8-H28", "length_angstrom": 1.087}
{"bond": "C10-H29", "length_angstrom": 1.089}
{"bond": "C10-H30", "length_angstrom": 1.091}
{"bond": "C11-H31", "length_angstrom": 1.093}
{"bond": "C11-H32", "length_angstrom": 1.090}
{"bond": "C12-H33", "length_angstrom": 1.091}
{"bond": "C12-H34", "length_angstrom": 1.088}
{"bond": "C13-H35", "length_angstrom": 1.092}
{"bond": "C15-H36", "length_angstrom": 1.087}
{"bond": "C15-H37", "length_angstrom": 1.088}
{"bond": "C15-H38", "length_angstrom": 1.087}
{"bond": "C18-H39", "length_angstrom": 1.095}
{"bond": "C22-H40", "length_angstrom": 1.083}
{"bond": "C22-H41", "length_angstrom": 1.086}
{"bond": "C22-H42", "length_angstrom": 1.087}

{"angle": "C1-C2-N3", "value_degrees": 178.9}
{"angle": "C2-N3-C4", "value_degrees": 115.1}
{"angle": "C2-N3-C18", "value_degrees": 114.3}
{"angle": "C4-N3-C18", "value_degrees": 115.7}
{"angle": "N3-C4-C5", "value_degrees": 112.3}
{"angle": "C4-C5-Cl6", "value_degrees": 109.0}
{"angle": "C4-C5-C7", "value_degrees": 109.8}
{"angle": "C4-C5-C10", "value_degrees": 112.7}
{"angle": "Cl6-C5-C7", "value_degrees": 108.6}
{"angle": "Cl6-C5-C10", "value_degrees": 107.4}
{"angle": "C7-C5-C10", "value_degrees": 109.3}
{"angle": "C5-C7-C8", "value_degrees": 119.1}
{"angle": "C5-C7-O9", "value_degrees": 119.2}
{"angle": "C8-C7-O9", "value_degrees": 121.7}

### C#CN1C[C@@](Cl)(/C=N/O)CC[C@@H]1NC(=O)Nc1cnc[nH]1

{"bond": "C1#C2", "length_angstrom": 1.210}
{"bond": "C2-N3", "length_angstrom": 1.347}
{"bond": "N3-C4", "length_angstrom": 1.463}
{"bond": "C4-C5", "length_angstrom": 1.519}
{"bond": "C5-Cl6", "length_angstrom": 1.808}
{"bond": "C5-C7", "length_angstrom": 1.495}
{"bond": "C7=N8", "length_angstrom": 1.271}
{"bond": "N8-O9", "length_angstrom": 1.394}
{"bond": "C5-C10", "length_angstrom": 1.526}
{"bond": "C10-C11", "length_angstrom": 1.520}
{"bond": "C11-C12", "length_angstrom": 1.518}
{"bond": "C12-N13", "length_angstrom": 1.428}
{"bond": "N13-C14", "length_angstrom": 1.377}
{"bond": "C14=O15", "length_angstrom": 1.213}
{"bond": "C14-N16", "length_angstrom": 1.380}
{"bond": "N16-C17", "length_angstrom": 1.397}
{"bond": "C17:C18", "length_angstrom": 1.368}
{"bond": "C18:N19", "length_angstrom": 1.374}
{"bond": "N19:C20", "length_angstrom": 1.314}
{"bond": "C20:N21", "length_angstrom": 1.356}
{"bond": "C12-N3", "length_angstrom": 1.486}
{"bond": "N21:C17", "length_angstrom": 1.382}
{"bond": "C1-H22", "length_angstrom": 1.062}
{"bond": "C4-H23", "length_angstrom": 1.086}
{"bond": "C4-H24", "length_angstrom": 1.096}
{"bond": "C7-H25", "length_angstrom": 1.087}
{"bond": "O9-H26", "length_angstrom": 0.960}
{"bond": "C10-H27", "length_angstrom": 1.090}
{"bond": "C10-H28", "length_angstrom": 1.094}
{"bond": "C11-H29", "length_angstrom": 1.091}
{"bond": "C11-H30", "length_angstrom": 1.089}
{"bond": "C12-H31", "length_angstrom": 1.094}
{"bond": "N13-H32", "length_angstrom": 1.008}
{"bond": "N16-H33", "length_angstrom": 1.006}
{"bond": "C18-H34", "length_angstrom": 1.076}
{"bond": "C20-H35", "length_angstrom": 1.076}
{"bond": "N21-H36", "length_angstrom": 1.011}

{"angle": "C1-C2-N3", "value_degrees": 176.6}
{"angle": "C2-N3-C4", "value_degrees": 113.6}
{"angle": "C2-N3-C12", "value_degrees": 115.6}
{"angle": "C4-N3-C12", "value_degrees": 114.7}
{"angle": "N3-C4-C5", "value_degrees": 110.6}
{"angle": "C4-C5-Cl6", "value_degrees": 109.1}
{"angle": "C4-C5-C7", "value_degrees": 112.5}
{"angle": "C4-C5-C10", "value_degrees": 110.0}
{"angle": "Cl6-C5-C7", "value_degrees": 105.6}
{"angle": "Cl6-C5-C10", "value_degrees": 108.9}
{"angle": "C7-C5-C10", "value_degrees": 110.4}
{"angle": "C5-C7-N8", "value_degrees": 119.8}
{"angle": "C7-N8-O9", "value_degrees": 110.8}
{"angle": "C5-C10-C11", "value_degrees": 111.8}

### C#CN1C[C@@](Cl)(/C=N/O)CC[C@H]1NC(=O)Nc1cnc[nH]1

{"bond": "C1#C2", "length_angstrom": 1.206}
{"bond": "C2-N3", "length_angstrom": 1.352}
{"bond": "N3-C4", "length_angstrom": 1.458}
{"bond": "C4-C5", "length_angstrom": 1.533}
{"bond": "C5-Cl6", "length_angstrom": 1.809}
{"bond": "C5-C7", "length_angstrom": 1.496}
{"bond": "C7=N8", "length_angstrom": 1.272}
{"bond": "N8-O9", "length_angstrom": 1.394}
{"bond": "C5-C10", "length_angstrom": 1.523}
{"bond": "C10-C11", "length_angstrom": 1.526}
{"bond": "C11-C12", "length_angstrom": 1.523}
{"bond": "C12-N13", "length_angstrom": 1.447}
{"bond": "N13-C14", "length_angstrom": 1.385}
{"bond": "C14=O15", "length_angstrom": 1.223}
{"bond": "C14-N16", "length_angstrom": 1.361}
{"bond": "N16-C17", "length_angstrom": 1.395}
{"bond": "C17:C18", "length_angstrom": 1.368}
{"bond": "C18:N19", "length_angstrom": 1.378}
{"bond": "N19:C20", "length_angstrom": 1.309}
{"bond": "C20:N21", "length_angstrom": 1.363}
{"bond": "C12-N3", "length_angstrom": 1.474}
{"bond": "N21:C17", "length_angstrom": 1.365}
{"bond": "C1-H22", "length_angstrom": 1.061}
{"bond": "C4-H23", "length_angstrom": 1.092}
{"bond": "C4-H24", "length_angstrom": 1.087}
{"bond": "C7-H25", "length_angstrom": 1.087}
{"bond": "O9-H26", "length_angstrom": 0.960}
{"bond": "C10-H27", "length_angstrom": 1.091}
{"bond": "C10-H28", "length_angstrom": 1.088}
{"bond": "C11-H29", "length_angstrom": 1.090}
{"bond": "C11-H30", "length_angstrom": 1.091}
{"bond": "C12-H31", "length_angstrom": 1.092}
{"bond": "N13-H32", "length_angstrom": 1.007}
{"bond": "N16-H33", "length_angstrom": 1.009}
{"bond": "C18-H34", "length_angstrom": 1.076}
{"bond": "C20-H35", "length_angstrom": 1.075}
{"bond": "N21-H36", "length_angstrom": 1.008}

{"angle": "C1-C2-N3", "value_degrees": 174.8}
{"angle": "C2-N3-C4", "value_degrees": 118.5}
{"angle": "C2-N3-C12", "value_degrees": 115.7}
{"angle": "C4-N3-C12", "value_degrees": 114.5}
{"angle": "N3-C4-C5", "value_degrees": 113.7}
{"angle": "C4-C5-Cl6", "value_degrees": 108.8}
{"angle": "C4-C5-C7", "value_degrees": 109.1}
{"angle": "C4-C5-C10", "value_degrees": 110.3}
{"angle": "Cl6-C5-C7", "value_degrees": 105.7}
{"angle": "Cl6-C5-C10", "value_degrees": 109.0}
{"angle": "C7-C5-C10", "value_degrees": 113.8}
{"angle": "C5-C7-N8", "value_degrees": 119.8}
{"angle": "C7-N8-O9", "value_degrees": 110.7}
{"angle": "C5-C10-C11", "value_degrees": 111.5}

### C#CN1C[C@@](Cl)(/C=N\O)CC[C@H]1NC(=O)Nc1cnc[nH]1

{"bond": "C1#C2", "length_angstrom": 1.206}
{"bond": "C2-N3", "length_angstrom": 1.357}
{"bond": "N3-C4", "length_angstrom": 1.469}
{"bond": "C4-C5", "length_angstrom": 1.526}
{"bond": "C5-Cl6", "length_angstrom": 1.800}
{"bond": "C5-C7", "length_angstrom": 1.508}
{"bond": "C7=N8", "length_angstrom": 1.276}
{"bond": "N8-O9", "length_angstrom": 1.391}
{"bond": "C5-C10", "length_angstrom": 1.524}
{"bond": "C10-C11", "length_angstrom": 1.524}
{"bond": "C11-C12", "length_angstrom": 1.522}
{"bond": "C12-N13", "length_angstrom": 1.439}
{"bond": "N13-C14", "length_angstrom": 1.365}
{"bond": "C14=O15", "length_angstrom": 1.224}
{"bond": "C14-N16", "length_angstrom": 1.370}
{"bond": "N16-C17", "length_angstrom": 1.396}
{"bond": "C17:C18", "length_angstrom": 1.368}
{"bond": "C18:N19", "length_angstrom": 1.379}
{"bond": "N19:C20", "length_angstrom": 1.309}
{"bond": "C20:N21", "length_angstrom": 1.364}
{"bond": "C12-N3", "length_angstrom": 1.470}
{"bond": "N21:C17", "length_angstrom": 1.364}
{"bond": "C1-H22", "length_angstrom": 1.061}
{"bond": "C4-H23", "length_angstrom": 1.097}
{"bond": "C4-H24", "length_angstrom": 1.082}
{"bond": "C7-H25", "length_angstrom": 1.083}
{"bond": "O9-H26", "length_angstrom": 0.960}
{"bond": "C10-H27", "length_angstrom": 1.091}
{"bond": "C10-H28", "length_angstrom": 1.090}
{"bond": "C11-H29", "length_angstrom": 1.092}
{"bond": "C11-H30", "length_angstrom": 1.089}
{"bond": "C12-H31", "length_angstrom": 1.095}
{"bond": "N13-H32", "length_angstrom": 1.006}
{"bond": "N16-H33", "length_angstrom": 1.004}
{"bond": "C18-H34", "length_angstrom": 1.076}
{"bond": "C20-H35", "length_angstrom": 1.075}
{"bond": "N21-H36", "length_angstrom": 1.008}

{"angle": "C1-C2-N3", "value_degrees": 178.0}
{"angle": "C2-N3-C4", "value_degrees": 112.5}
{"angle": "C2-N3-C12", "value_degrees": 114.8}
{"angle": "C4-N3-C12", "value_degrees": 113.0}
{"angle": "N3-C4-C5", "value_degrees": 109.8}
{"angle": "C4-C5-Cl6", "value_degrees": 107.1}
{"angle": "C4-C5-C7", "value_degrees": 114.7}
{"angle": "C4-C5-C10", "value_degrees": 108.5}
{"angle": "Cl6-C5-C7", "value_degrees": 108.2}
{"angle": "Cl6-C5-C10", "value_degrees": 108.5}
{"angle": "C7-C5-C10", "value_degrees": 109.8}
{"angle": "C5-C7-N8", "value_degrees": 130.0}
{"angle": "C7-N8-O9", "value_degrees": 113.0}
{"angle": "C5-C10-C11", "value_degrees": 109.9}

### C#CN1C[C@@H](/N=C/[C@@]23CCCC[C@@H]2CNCC3)C[C@@H]1C(N)=O

{"bond": "C1#C2", "length_angstrom": 1.208}
{"bond": "C2-N3", "length_angstrom": 1.346}
{"bond": "N3-C4", "length_angstrom": 1.477}
{"bond": "C4-C5", "length_angstrom": 1.526}
{"bond": "C5-N6", "length_angstrom": 1.450}
{"bond": "N6=C7", "length_angstrom": 1.266}
{"bond": "C7-C8", "length_angstrom": 1.508}
{"bond": "C8-C9", "length_angstrom": 1.543}
{"bond": "C9-C10", "length_angstrom": 1.524}
{"bond": "C10-C11", "length_angstrom": 1.523}
{"bond": "C11-C12", "length_angstrom": 1.523}
{"bond": "C12-C13", "length_angstrom": 1.528}
{"bond": "C13-C14", "length_angstrom": 1.533}
{"bond": "C14-N15", "length_angstrom": 1.456}
{"bond": "N15-C16", "length_angstrom": 1.461}
{"bond": "C16-C17", "length_angstrom": 1.529}
{"bond": "C5-C18", "length_angstrom": 1.527}
{"bond": "C18-C19", "length_angstrom": 1.530}
{"bond": "C19-C20", "length_angstrom": 1.519}
{"bond": "C20-N21", "length_angstrom": 1.352}
{"bond": "C20=O22", "length_angstrom": 1.217}
{"bond": "C19-N3", "length_angstrom": 1.474}
{"bond": "C13-C8", "length_angstrom": 1.546}
{"bond": "C17-C8", "length_angstrom": 1.532}
{"bond": "C1-H23", "length_angstrom": 1.060}
{"bond": "C4-H24", "length_angstrom": 1.091}
{"bond": "C4-H25", "length_angstrom": 1.088}
{"bond": "C5-H26", "length_angstrom": 1.096}
{"bond": "C7-H27", "length_angstrom": 1.101}
{"bond": "C9-H28", "length_angstrom": 1.093}
{"bond": "C9-H29", "length_angstrom": 1.096}
{"bond": "C10-H30", "length_angstrom": 1.091}
{"bond": "C10-H31", "length_angstrom": 1.092}
{"bond": "C11-H32", "length_angstrom": 1.094}
{"bond": "C11-H33", "length_angstrom": 1.091}
{"bond": "C12-H34", "length_angstrom": 1.094}
{"bond": "C12-H35", "length_angstrom": 1.093}
{"bond": "C13-H36", "length_angstrom": 1.098}
{"bond": "C14-H37", "length_angstrom": 1.092}
{"bond": "C14-H38", "length_angstrom": 1.094}
{"bond": "N15-H39", "length_angstrom": 1.012}
{"bond": "C16-H40", "length_angstrom": 1.091}
{"bond": "C16-H41", "length_angstrom": 1.090}
{"bond": "C17-H42", "length_angstrom": 1.092}
{"bond": "C17-H43", "length_angstrom": 1.091}
{"bond": "C18-H44", "length_angstrom": 1.091}
{"bond": "C18-H45", "length_angstrom": 1.086}
{"bond": "C19-H46", "length_angstrom": 1.091}
{"bond": "N21-H47", "length_angstrom": 1.003}
{"bond": "N21-H48", "length_angstrom": 1.003}

{"angle": "C1-C2-N3", "value_degrees": 177.8}
{"angle": "C2-N3-C4", "value_degrees": 117.6}
{"angle": "C2-N3-C19", "value_degrees": 116.8}
{"angle": "C4-N3-C19", "value_degrees": 110.4}
{"angle": "N3-C4-C5", "value_degrees": 104.3}
{"angle": "C4-C5-N6", "value_degrees": 108.7}
{"angle": "C4-C5-C18", "value_degrees": 101.8}
{"angle": "N6-C5-C18", "value_degrees": 108.8}
{"angle": "C5-N6-C7", "value_degrees": 117.9}
{"angle": "N6-C7-C8", "value_degrees": 123.7}
{"angle": "C7-C8-C9", "value_degrees": 105.2}
{"angle": "C7-C8-C13", "value_degrees": 108.3}
{"angle": "C7-C8-C17", "value_degrees": 111.0}
{"angle": "C9-C8-C13", "value_degrees": 110.2}